# Enthalpies of homolysis of COC=COC(F)(F)F (computed, gas phase, 298.15 K, from a machine-learned potential, ±2 kJ/mol)

bond  radicals formed           enthalpy of homolysis (kJ/mol)
C-O   [CH3] + [O]C=COC(F)(F)F   242
C-O   C[O] + [CH]=COC(F)(F)F    416
C-O   [CH]=COC + [O]C(F)(F)F    443
C-O   COC=C[O] + F[C](F)F       299
C-F   COC=CO[C](F)F + [F]       533
C-H   [CH2]OC=COC(F)(F)F + [H]  409
C-H   CO[C]=COC(F)(F)F + [H]    460
C-H   COC=[C]OC(F)(F)F + [H]    465